Reaction energies, calculated (gas phase, 298.15 K, from a machine-learned potential, ±0.6 kcal/mol)

reaction,type,ΔH (kcal/mol)
O=[N+]([O-])c1nnsn1 + 3 [H][H] -> Nc1nnsn1 + 2 O,reduction of the nitro group with hydrogen,-128.9
O=[N+]([O-])c1noc(Cl)n1 + 3 [H][H] -> Nc1noc(Cl)n1 + 2 O,reduction of the nitro group with hydrogen,-129.0
O=[N+]([O-])c1nsc(F)n1 + 3 [H][H] -> Nc1nsc(F)n1 + 2 O,reduction of the nitro group with hydrogen,-127.2
O=[N+]([O-])c1nscc1O + 3 [H][H] -> Nc1nscc1O + 2 O,reduction of the nitro group with hydrogen,-114.2
O=[N+]([O-])c1nscc1O + O[N+](=O)[O-] -> O=[N+]([O-])c1nsc([N+](=O)[O-])c1O + O,nitration of the aromatic ring with nitric acid,-19.3
O=[N+]([O-])c1nscc1O + ClCl -> O=[N+]([O-])c1nsc(Cl)c1O + Cl,chlorination of the aromatic ring,-23.7